Reaction thermochemistry (calculated, isolated molecules, 298.15 K, machine-learned potential, ±3 kJ/mol)

reaction	type	heat of reaction (kJ/mol)
Nc1ccc2nc(C(=O)O)[nH]c2c1 + nitric acid, O[N+](=O)[O-] → Nc1cc([N+](=O)[O-])c2nc(C(=O)O)[nH]c2c1 + water, O	nitration of the aromatic ring with nitric acid	-106
Nc1ccc2nc(C(=O)O)[nH]c2c1 + nitric acid, O[N+](=O)[O-] → Nc1cc2[nH]c(C(=O)O)nc2cc1[N+](=O)[O-] + water, O	nitration of the aromatic ring with nitric acid	-125
Nc1ccc2nc(C(=O)O)[nH]c2c1 + methylamine, CN → CNC(=O)c1nc2ccc(N)cc2[nH]1 + water, O	condensation of the acid with methylamine	-44
Nc1ccc2nc(C(=O)O)[nH]c2c1 + methanol, CO → COC(=O)c1nc2ccc(N)cc2[nH]1 + water, O	esterification with methanol	-11
Nc1ccc2nc(C(=O)O)[nH]c2c1 + chlorine, ClCl → Nc1ccc2nc(C(=O)O)[nH]c2c1Cl + hydrogen chloride, Cl	chlorination of the aromatic ring	-125
Nc1ccc2nc(C(=O)O)[nH]c2c1 → Nc1ccc2nc[nH]c2c1 + carbon dioxide, O=C=O	loss of carbon dioxide	-7
Nc1ccc2nc(C(=O)O)[nH]c2c1 + methane, C → Cc1nc2ccc(N)cc2[nH]1 + formic acid, O=CO	exchange of groups with methane	38
Nc1ccc2nc(C(=O)O)[nH]c2c1 + chlorine, ClCl → Nc1cc(Cl)c2nc(C(=O)O)[nH]c2c1 + hydrogen chloride, Cl	chlorination of the aromatic ring	-117